Conformers (calculated, gas phase, atoms numbered as in the SMILES, hydrogens last, ±0.1 kcal/mol):

C=C/C=C/CO[C@@H](C=C)CC(=O)O

| conformer | shape | energy above the lowest (kcal/mol) |
| --- | --- | --- |
| 1 | C1-C2-C3-C4 180°; C3-C4-C5-O6 -121°; C4-C5-O6-C7 -172°; C5-O6-C7-C8 82°; O6-C7-C8-C9 -119° | 0.00 |
| 2 | C1-C2-C3-C4 -180°; C3-C4-C5-O6 -122°; C4-C5-O6-C7 67°; C5-O6-C7-C8 65°; O6-C7-C8-C9 -122° | 0.60 |
| 3 | C1-C2-C3-C4 -179°; C3-C4-C5-O6 126°; C4-C5-O6-C7 -176°; C5-O6-C7-C8 83°; O6-C7-C8-C9 10° | 0.76 |
| 4 | C1-C2-C3-C4 -178°; C3-C4-C5-O6 118°; C4-C5-O6-C7 85°; C5-O6-C7-C8 74°; O6-C7-C8-C9 -123°; hydrogen bond O13-H···O6 1.81 Å | 1.31 |
| 5 | C1-C2-C3-C4 179°; C3-C4-C5-O6 -125°; C4-C5-O6-C7 -178°; C5-O6-C7-C8 67°; O6-C7-C8-C9 -121° | 1.66 |

C=C/C=C\CO[C@@H](C=C)CC(=O)O

| conformer | shape | energy above the lowest (kcal/mol) |
| --- | --- | --- |
| 1 | C1-C2-C3-C4 -177°; C3-C4-C5-O6 -118°; C4-C5-O6-C7 -171°; C5-O6-C7-C8 82°; O6-C7-C8-C9 -121° | 0.00 |
| 2 | C1-C2-C3-C4 178°; C3-C4-C5-O6 130°; C4-C5-O6-C7 -175°; C5-O6-C7-C8 79°; O6-C7-C8-C9 13° | 0.40 |
| 3 | C1-C2-C3-C4 -180°; C3-C4-C5-O6 122°; C4-C5-O6-C7 -69°; C5-O6-C7-C8 125°; O6-C7-C8-C9 1° | 1.78 |
| 4 | C1-C2-C3-C4 -177°; C3-C4-C5-O6 -123°; C4-C5-O6-C7 -74°; C5-O6-C7-C8 103°; O6-C7-C8-C9 -133° | 1.92 |
| 5 | C1-C2-C3-C4 -178°; C3-C4-C5-O6 -119°; C4-C5-O6-C7 -175°; C5-O6-C7-C8 167°; O6-C7-C8-C9 -121° | 2.24 |

C=C/C=C/CO[C@@H](C=C)CC=C

| conformer | shape | energy above the lowest (kcal/mol) |
| --- | --- | --- |
| 1 | C1-C2-C3-C4 -179°; C3-C4-C5-O6 -121°; C4-C5-O6-C7 68°; C5-O6-C7-C8 66°; O6-C7-C8-C9 -122° | 0.00 |
| 2 | C1-C2-C3-C4 -180°; C3-C4-C5-O6 -122°; C4-C5-O6-C7 73°; C5-O6-C7-C8 82°; O6-C7-C8-C9 11° | 0.33 |
| 3 | C1-C2-C3-C4 -178°; C3-C4-C5-O6 128°; C4-C5-O6-C7 -176°; C5-O6-C7-C8 80°; O6-C7-C8-C9 12° | 1.39 |
| 4 | C1-C2-C3-C4 179°; C3-C4-C5-O6 123°; C4-C5-O6-C7 -63°; C5-O6-C7-C8 104°; O6-C7-C8-C9 -125° | 1.44 |
| 5 | C1-C2-C3-C4 -179°; C3-C4-C5-O6 129°; C4-C5-O6-C7 179°; C5-O6-C7-C8 74°; O6-C7-C8-C9 -121° | 1.77 |

C=C/C=C\CO[C@@H](C=C)CC=C

| conformer | shape | energy above the lowest (kcal/mol) |
| --- | --- | --- |
| 1 | C1-C2-C3-C4 179°; C3-C4-C5-O6 132°; C4-C5-O6-C7 -178°; C5-O6-C7-C8 71°; O6-C7-C8-C9 -123° | 0.00 |
| 2 | C1-C2-C3-C4 -180°; C3-C4-C5-O6 -112°; C4-C5-O6-C7 72°; C5-O6-C7-C8 78°; O6-C7-C8-C9 12° | 0.16 |
| 3 | C1-C2-C3-C4 180°; C3-C4-C5-O6 -118°; C4-C5-O6-C7 73°; C5-O6-C7-C8 71°; O6-C7-C8-C9 -129° | 0.33 |
| 4 | C1-C2-C3-C4 178°; C3-C4-C5-O6 137°; C4-C5-O6-C7 179°; C5-O6-C7-C8 70°; O6-C7-C8-C9 -121° | 0.57 |
| 5 | C1-C2-C3-C4 -177°; C3-C4-C5-O6 -122°; C4-C5-O6-C7 179°; C5-O6-C7-C8 132°; O6-C7-C8-C9 1° | 1.76 |

C=C/C=C\CO[C@@H](C=C)OC

| conformer | shape | energy above the lowest (kcal/mol) |
| --- | --- | --- |
| 1 | C1-C2-C3-C4 179°; C3-C4-C5-O6 122°; C4-C5-O6-C7 -177°; C5-O6-C7-C8 -62°; O6-C7-C8-C9 132° | 0.00 |
| 2 | C1-C2-C3-C4 -179°; C3-C4-C5-O6 -130°; C4-C5-O6-C7 -179°; C5-O6-C7-C8 170°; O6-C7-C8-C9 -7° | 0.00 |
| 3 | C1-C2-C3-C4 179°; C3-C4-C5-O6 -121°; C4-C5-O6-C7 73°; C5-O6-C7-C8 80°; O6-C7-C8-C9 -115° | 0.40 |
| 4 | C1-C2-C3-C4 -178°; C3-C4-C5-O6 -128°; C4-C5-O6-C7 158°; C5-O6-C7-C8 -69°; O6-C7-C8-C9 -20° | 0.49 |
| 5 | C1-C2-C3-C4 179°; C3-C4-C5-O6 113°; C4-C5-O6-C7 -132°; C5-O6-C7-C8 -65°; O6-C7-C8-C9 -25° | 0.72 |

C=C/C=C/CO[C@@H](C=C)Oc1ccccc1

| conformer | shape | energy above the lowest (kcal/mol) |
| --- | --- | --- |
| 1 | C1-C2-C3-C4 176°; C3-C4-C5-O6 111°; C4-C5-O6-C7 -61°; C5-O6-C7-C8 175°; O6-C7-C8-C9 130° | 0.00 |
| 2 | C1-C2-C3-C4 179°; C3-C4-C5-O6 -6°; C4-C5-O6-C7 160°; C5-O6-C7-C8 -74°; O6-C7-C8-C9 -17° | 0.53 |
| 3 | C1-C2-C3-C4 -179°; C3-C4-C5-O6 5°; C4-C5-O6-C7 -163°; C5-O6-C7-C8 -58°; O6-C7-C8-C9 131° | 0.64 |
| 4 | C1-C2-C3-C4 180°; C3-C4-C5-O6 118°; C4-C5-O6-C7 -70°; C5-O6-C7-C8 172°; O6-C7-C8-C9 -16° | 0.82 |
| 5 | C1-C2-C3-C4 179°; C3-C4-C5-O6 123°; C4-C5-O6-C7 -98°; C5-O6-C7-C8 -71°; O6-C7-C8-C9 -19° | 0.96 |